Calculated enthalpies of isomers (gas phase, 298.15 K):

**C11H13N (±0.2 kcal/mol)**

isomer	enthalpy above the lowest of these (kcal/mol)
c1ccc2c(c1)C[C@H]1CCN[C@H]21	12.6
c1ccc2c(c1)C[C@H]1CCN[C@@H]21	0.0

**C14H19NO (±0.3 kcal/mol)**

isomer	enthalpy above the lowest of these (kcal/mol)
CC(=O)Nc1cccc(/C=C/CC(C)C)c1	0.0
CC(=O)Nc1cccc(/C=C\CC(C)C)c1	2.3

**C7H9BrClF3 (±0.2 kcal/mol)**

isomer	enthalpy above the lowest of these (kcal/mol)
FC(F)(F)[C@H]1C[C@@H](Cl)CC[C@@H]1Br	2.0
FC(F)(F)[C@H]1C[C@H](Cl)CC[C@@H]1Br	1.1
FC(F)(F)[C@H]1C[C@H](Cl)CC[C@H]1Br	0.0
FC(F)(F)[C@H]1C[C@@H](Cl)CC[C@H]1Br	1.2

**C8H10F3N3 (±0.6 kcal/mol)**

isomer	enthalpy above the lowest of these (kcal/mol)
CNc1cccc(NN)c1C(F)(F)F	0.0
CCN(CC(F)F)c1cc(F)cnn1	10.9
FC(F)(F)C1(CCn2ccnn2)CC1	10.9
CC(C)(C)c1cnc(C(F)(F)F)nn1	0.0
C=C[C@H]1CN[C@H](C#N)N(C(F)(F)F)C1	1.5